Bonds broken and formed (calculated, gas phase, 298.15 K, bond dissociation enthalpies in kcal/mol, from a machine-learned potential, ±0.5 kcal/mol)

[N-]=[N+]=NC(=O)CCCO + C -> CC(O)CCC(=O)N=[N+]=[N-] + [H][H]
Broken: C-H in [N-]=[N+]=NC(=O)CCCO 95.2, C-H in C 104.7
Formed: C-C in CC(O)CCC(=O)N=[N+]=[N-] 87.8, H-H in [H][H] 104.1
ΔH = 199.9 - 191.9 = 8.0 kcal/mol